Geometry and vibrations of CN(C)/C=C/C[S@@](C)=O, C6H13NOS, calculated (gas phase, Å, at the energy minimum)

22
C6H13NOS
N -1.52 -0.91 -0.25
C -2.91 -0.51 -0.29
H -1.39 -2.29 1.36
C 2.22 1.36 -1.46
H -2.99 0.47 -0.75
H 1.00 2.00 0.91
C 0.51 -0.11 0.84
C 1.44 1.02 1.11
H 3.02 1.38 -2.19
O 3.79 2.11 0.51
H 1.82 1.01 2.13
C -1.30 -2.24 0.26
H 1.76 2.34 -1.37
H -2.03 -2.92 -0.18
S 2.97 0.93 0.11
H 1.48 0.60 -1.73
C -0.63 0.06 0.16
H -0.30 -2.58 -0.01
H -3.37 -0.47 0.70
H 0.80 -1.09 1.19
H -3.47 -1.22 -0.90
H -0.91 1.06 -0.16

Vibrational wavenumbers, cm⁻¹: 50, 57, 73, 152, 191, 217, 230, 242, 250, 293, 310, 361, 390, 421, 454, 584, 677, 736, 819, 842, 897, 948, 971, 980, 1084, 1089, 1102, 1123, 1130, 1161, 1174, 1250, 1263, 1325, 1332, 1385, 1390, 1449, 1458, 1462, 1474, 1475, 1493, 1498, 1516, 1530, 1704, 2979, 2989, 3042, 3045, 3088, 3089, 3108, 3134, 3137, 3148, 3151, 3162, 3193
Zero-point energy: 5.101 eV
Entropy at 298.15 K (vibrations below 60 cm^-1 counted as 60): 441.2 J/(mol K)
Rotational constants (GHz): 3.596, 0.537, 0.521